**Heats of reaction, calculated (isolated molecules, 298.15 K, ±0.6 kcal/mol)**

reaction: type | reaction enthalpy (kcal/mol)
FC(F)C1(Cl)CC1CCl + hydrogen chloride (Cl) = FC(F)C1CC1CCl + chlorine (ClCl): reverse of the chlorination of a saturated carbon | 25.9